**Conformers (calculated, isolated molecules, atoms numbered as in the SMILES, hydrogens last, ±0.4 kJ/mol)**

**CS(=O)(=O)CC(=S)OCC=O**

| conformer | shape | relative energy (kJ/mol) |
| --- | --- | --- |
| 1 | C1-S2-C5-C6 76°; S2-C5-C6-S7 -89°; C5-C6-O8-C9 -178°; C6-O8-C9-C10 -78°; O8-C9-C10-O11 -5° | 0.0 |
| 2 | C1-S2-C5-C6 -76°; S2-C5-C6-S7 91°; C5-C6-O8-C9 174°; C6-O8-C9-C10 -170°; O8-C9-C10-O11 -165° | 2.2 |
| 3 | C1-S2-C5-C6 82°; S2-C5-C6-S7 117°; C5-C6-O8-C9 174°; C6-O8-C9-C10 -169°; O8-C9-C10-O11 4° | 2.8 |
| 4 | C1-S2-C5-C6 -82°; S2-C5-C6-S7 -114°; C5-C6-O8-C9 178°; C6-O8-C9-C10 -77°; O8-C9-C10-O11 -7° | 5.2 |
| 5 | C1-S2-C5-C6 -77°; S2-C5-C6-S7 87°; C5-C6-O8-C9 174°; C6-O8-C9-C10 174°; O8-C9-C10-O11 -6° | 7.0 |

**CS(=O)(=O)CC(=S)OCCCO**

| conformer | shape | relative energy (kJ/mol) |
| --- | --- | --- |
| 1 | C1-S2-C5-C6 -88°; S2-C5-C6-S7 -129°; C5-C6-O8-C9 -176°; C6-O8-C9-C10 167°; O8-C9-C10-C11 -71°; hydrogen bond O12-H···O4 1.99 Å | 0.0 |
| 2 | C1-S2-C5-C6 78°; S2-C5-C6-S7 119°; C5-C6-O8-C9 178°; C6-O8-C9-C10 -80°; O8-C9-C10-C11 -50° | 5.9 |
| 3 | C1-S2-C5-C6 173°; S2-C5-C6-S7 95°; C5-C6-O8-C9 168°; C6-O8-C9-C10 -169°; O8-C9-C10-C11 52°; hydrogen bond O12-H···O3 2.04 Å | 6.6 |
| 4 | C1-S2-C5-C6 75°; S2-C5-C6-S7 -92°; C5-C6-O8-C9 -174°; C6-O8-C9-C10 172°; O8-C9-C10-C11 -65° | 10.8 |
| 5 | C1-S2-C5-C6 -63°; S2-C5-C6-S7 -96°; C5-C6-O8-C9 -175°; C6-O8-C9-C10 -178°; O8-C9-C10-C11 -57° | 12.4 |